# Proton affinities (computed, isolated molecules, 298.15 K, ±0.6 kcal/mol)

## C=Cc1cccc(NC(=O)Cc2ccccc2)c1

ion formed,atom,proton affinity (kcal/mol)
C=Cc1cccc(NC(=[OH+])Cc2ccccc2)c1,O,218.0

## N#Cc1ccc(C(O)CC(=O)CF)cc1

ion formed,atom,proton affinity (kcal/mol)
[NH+]#Cc1ccc(C(O)CC(=O)CF)cc1,N,197.0
N#Cc1ccc(C(O)CC(=[OH+])CF)cc1,O,196.6

## OB(O)C1CN1

ion formed,atom,proton affinity (kcal/mol)
OB(O)C1C[NH2+]1,N,221.5

## O=C(NC[N+](=O)[O-])NC[N+](=O)[O-]

ion formed,atom,proton affinity (kcal/mol)
O=[N+]([O-])CNC(=[OH+])NC[N+](=O)[O-],O,197.2

## COc1cc(C(F)(F)F)nc(S(C)(=O)=O)n1

ion formed,atom,proton affinity (kcal/mol)
COc1cc(C(F)(F)F)[nH+]c(S(C)(=O)=O)n1,N,207.9
COc1cc(C(F)(F)F)nc(S(C)(=O)=O)[nH+]1,N,203.6
COc1cc(C(F)(F)F)nc(S(C)(=O)=[OH+])n1,O,196.6
C[OH+]c1cc(C(F)(F)F)nc(S(C)(=O)=O)n1,O,164.2

## CC(=O)C1CCc2cncc(S)c2CC1[N+](=O)[O-]

ion formed,atom,proton affinity (kcal/mol)
CC(=O)C1CCc2c[nH+]cc(S)c2CC1[N+](=O)[O-],N,223.6
CC(=[OH+])C1CCc2cncc(S)c2CC1[N+](=O)[O-],O,199.7
CC(=O)C1CCc2cncc([SH2+])c2CC1[N+](=O)[O-],S,191.7